**Computed tautomeric equilibria (isolated molecules, 298.15 K, ±2 kJ/mol)**

| tautomer A | tautomer B | ΔH (A to B) (kJ/mol) | ΔG (A to B) (kJ/mol) |
| --- | --- | --- | --- |
| C=CN1CC(S(C)(=O)=O)C=C1O | C=CN1CC(S(C)(=O)=O)CC1=O | -99.0 | -97.3 |
| C=CN1CC(SC)C=C1O | C=CN1CC(SC)CC1=O | -103.3 | -101.5 |